Calculated positions (Å), relaxed molecules. Atoms in the order of the SMILES, hydrogens last

# C#CC[C@H]1CC[C@H](CC=C)C1=O

{"atoms": ["C", "C", "C", "C", "C", "C", "C", "C", "C", "C", "C", "O", "H", "H", "H", "H", "H", "H", "H", "H", "H", "H", "H", "H", "H", "H"],
 "positions": [[-2.777, -2.402, -1.696], [-1.827, -2.699, -1.016], [-0.66, -3.022, -0.197], [0.241, -1.811, 0.035], [0.744, -1.061, -1.197], [1.027, 0.353, -0.677], [-0.139, 0.634, 0.272], [0.082, 1.705, 1.332], [0.26, 3.062, 0.732], [1.358, 3.806, 0.858], [-0.45, -0.731, 0.866], [-1.12, -0.938, 1.846], [-3.623, -2.156, -2.289], [-0.093, -3.821, -0.677], [-0.998, -3.394, 0.771], [1.097, -2.137, 0.635], [1.615, -1.531, -1.65], [-0.048, -1.026, -1.947], [1.114, 1.09, -1.472], [1.963, 0.367, -0.111], [-1.023, 0.892, -0.328], [-0.776, 1.695, 2.007], [0.962, 1.447, 1.926], [-0.573, 3.444, 0.148], [1.435, 4.782, 0.4], [2.206, 3.456, 1.432]]}

# N#Cc1ccc(COS(=O)(=O)O)cc1

{"atoms": ["N", "C", "C", "C", "C", "C", "C", "O", "S", "O", "O", "O", "C", "C", "H", "H", "H", "H", "H", "H", "H"],
 "positions": [[2.103, -4.229, 1.734], [1.479, -3.339, 1.333], [0.705, -2.242, 0.829], [0.36, -2.206, -0.525], [-0.397, -1.15, -1.007], [-0.809, -0.127, -0.153], [-1.603, 1.021, -0.693], [-0.775, 1.964, -1.436], [0.159, 2.925, -0.622], [0.509, 3.962, -1.516], [-0.403, 3.156, 0.654], [1.437, 2.041, -0.362], [-0.458, -0.17, 1.194], [0.295, -1.225, 1.69], [0.679, -3.003, -1.18], [-0.671, -1.118, -2.053], [-2.322, 0.693, -1.439], [-2.111, 1.567, 0.098], [2.02, 2.112, -1.129], [-0.765, 0.632, 1.851], [0.57, -1.263, 2.734]]}

# C=C[C@H](OC/C=C\[N+](=O)[O-])c1ccco1

{"atoms": ["C", "C", "C", "O", "C", "C", "C", "N", "O", "O", "C", "C", "C", "C", "O", "H", "H", "H", "H", "H", "H", "H", "H", "H", "H", "H"],
 "positions": [[0.552, 0.317, 3.537], [0.719, -0.745, 2.755], [0.155, -0.894, 1.373], [1.163, -1.554, 0.602], [0.748, -1.828, -0.726], [1.12, -0.682, -1.62], [0.442, -0.072, -2.589], [-0.913, -0.414, -2.974], [-1.372, -1.506, -2.662], [-1.523, 0.446, -3.597], [-0.311, 0.369, 0.739], [-1.504, 0.718, 0.191], [-1.329, 2.025, -0.361], [-0.042, 2.366, -0.102], [0.594, 1.373, 0.573], [0.008, 1.19, 3.203], [0.957, 0.334, 4.538], [1.273, -1.608, 3.103], [-0.725, -1.551, 1.416], [-0.315, -2.054, -0.772], [1.3, -2.712, -1.046], [2.102, -0.27, -1.415], [0.801, 0.783, -3.136], [-2.39, 0.108, 0.166], [-2.055, 2.621, -0.884], [0.544, 3.241, -0.313]]}

# O=C(Br)C(=O)c1ccncc1

{"atoms": ["O", "C", "Br", "C", "O", "C", "C", "C", "N", "C", "C", "H", "H", "H", "H"],
 "positions": [[0.484, -2.9, 0.834], [-0.507, -2.326, 1.136], [-2.178, -3.224, 1.489], [-0.6, -0.807, 1.354], [-1.059, -0.402, 2.392], [-0.073, 0.076, 0.28], [-0.087, 1.453, 0.494], [0.376, 2.281, -0.517], [0.833, 1.832, -1.692], [0.837, 0.512, -1.883], [0.398, -0.407, -0.936], [-0.454, 1.854, 1.426], [0.382, 3.354, -0.385], [1.211, 0.17, -2.839], [0.438, -1.465, -1.152]]}

# O=C(O)C/C=C(\c1ccccc1)C1CC1

{"atoms": ["O", "C", "O", "C", "C", "C", "C", "C", "C", "C", "C", "C", "C", "C", "C", "H", "H", "H", "H", "H", "H", "H", "H", "H", "H", "H", "H", "H", "H"],
 "positions": [[-2.338, 0.491, 2.139], [-2.406, 1.409, 1.365], [-2.968, 2.592, 1.693], [-1.868, 1.431, -0.043], [-1.576, 0.07, -0.588], [-0.357, -0.469, -0.707], [0.872, 0.234, -0.252], [1.894, 0.537, -1.155], [3.048, 1.18, -0.726], [3.202, 1.52, 0.614], [2.196, 1.213, 1.522], [1.036, 0.574, 1.092], [-0.131, -1.831, -1.26], [-0.052, -2.996, -0.306], [-1.201, -2.88, -1.271], [-3.251, 2.511, 2.612], [-0.969, 2.051, -0.019], [-2.592, 1.957, -0.665], [-2.431, -0.507, -0.919], [1.778, 0.279, -2.2], [3.827, 1.417, -1.438], [4.102, 2.018, 0.947], [2.311, 1.468, 2.566], [0.255, 0.325, 1.798], [0.578, -1.869, -2.078], [-0.263, -2.785, 0.732], [0.699, -3.751, -0.483], [-1.227, -3.556, -2.113], [-2.166, -2.633, -0.858]]}

# C=C[C@H](CC(C)=O)O/C=C/[C@@H]1CO1

{"atoms": ["C", "C", "C", "C", "C", "C", "O", "O", "C", "C", "C", "C", "O", "H", "H", "H", "H", "H", "H", "H", "H", "H", "H", "H", "H", "H", "H"],
 "positions": [[2.05, -1.916, 1.011], [1.473, -0.878, 1.611], [0.201, -0.227, 1.159], [-0.927, -0.466, 2.153], [-2.148, 0.34, 1.738], [-3.396, -0.423, 1.407], [-2.08, 1.547, 1.665], [-0.278, -0.741, -0.08], [0.264, -0.242, -1.222], [1.299, 0.591, -1.342], [1.734, 1.072, -2.672], [0.956, 2.048, -3.442], [0.955, 0.66, -3.793], [1.629, -2.346, 0.114], [2.958, -2.348, 1.404], [1.91, -0.452, 2.508], [0.34, 0.854, 1.062], [-0.615, -0.125, 3.14], [-1.142, -1.532, 2.201], [-3.175, -1.123, 0.599], [-4.189, 0.256, 1.112], [-3.709, -1.014, 2.269], [-0.261, -0.608, -2.092], [1.869, 0.927, -0.489], [2.804, 1.044, -2.854], [0.027, 2.407, -3.019], [1.452, 2.694, -4.154]]}